## Enthalpies of isomers, computed (gas phase, 298.15 K)

### C6H9NO3 (±0.5 kcal/mol)

{"isomer": "O=C[C@@H]1CN(C=O)CCO1", "delta_h_relative_to_the_lowest_isomer_listed_kcal_per_mol": 30.6}
{"isomer": "C#CCOC(=O)[C@@H](N)CO", "delta_h_relative_to_the_lowest_isomer_listed_kcal_per_mol": 58.6}
{"isomer": "O=CN1CC[C@@H](C(=O)O)C1", "delta_h_relative_to_the_lowest_isomer_listed_kcal_per_mol": 0.0}
{"isomer": "O=C[C@@H]1CCN(C(=O)O)C1", "delta_h_relative_to_the_lowest_isomer_listed_kcal_per_mol": 4.5}
{"isomer": "C#CCOC(=O)[C@@H](N)OC", "delta_h_relative_to_the_lowest_isomer_listed_kcal_per_mol": 68.1}
{"isomer": "C=CCOC(=O)[C@@H](N)C=O", "delta_h_relative_to_the_lowest_isomer_listed_kcal_per_mol": 35.9}
{"isomer": "C=C[C@@H](N)C(=O)OCC=O", "delta_h_relative_to_the_lowest_isomer_listed_kcal_per_mol": 37.4}
{"isomer": "C#C[C@@H](N)C(=O)OCCO", "delta_h_relative_to_the_lowest_isomer_listed_kcal_per_mol": 60.7}

### C4H9BO4 (±0.4 kcal/mol)

{"isomer": "O=C[C@@H](CO)CB(O)O", "delta_h_relative_to_the_lowest_isomer_listed_kcal_per_mol": 12.9}
{"isomer": "OB(O)C1OCCCO1", "delta_h_relative_to_the_lowest_isomer_listed_kcal_per_mol": 21.3}
{"isomer": "C[C@@H](O)C(=O)CB(O)O", "delta_h_relative_to_the_lowest_isomer_listed_kcal_per_mol": 0.0}
{"isomer": "C=CC(O)(O)CB(O)O", "delta_h_relative_to_the_lowest_isomer_listed_kcal_per_mol": 11.1}

### C6H10FNO2 (±0.2 kcal/mol)

{"isomer": "NC[C@@H]1COC(=O)[C@H]1CF", "delta_h_relative_to_the_lowest_isomer_listed_kcal_per_mol": 0.0}
{"isomer": "NC[C@@H]1COC(=O)[C@@H]1CF", "delta_h_relative_to_the_lowest_isomer_listed_kcal_per_mol": 0.9}

### C11H16 (±0.2 kcal/mol)

{"isomer": "C#C[C@H]1CC[C@H](C2CC2)CC1", "delta_h_relative_to_the_lowest_isomer_listed_kcal_per_mol": 0.0}
{"isomer": "C#C[C@H]1CC[C@@H](C2CC2)CC1", "delta_h_relative_to_the_lowest_isomer_listed_kcal_per_mol": 0.2}

### C8H6F3N (±0.5 kcal/mol)

{"isomer": "N#C/C=C/C=C/C=C/C(F)(F)F", "delta_h_relative_to_the_lowest_isomer_listed_kcal_per_mol": 22.9}
{"isomer": "C=Cc1ccc(C(F)(F)F)nc1", "delta_h_relative_to_the_lowest_isomer_listed_kcal_per_mol": 2.2}
{"isomer": "C=Cc1cccc(C(F)(F)F)n1", "delta_h_relative_to_the_lowest_isomer_listed_kcal_per_mol": 0.0}
{"isomer": "C=Cc1cccnc1C(F)(F)F", "delta_h_relative_to_the_lowest_isomer_listed_kcal_per_mol": 4.6}

### C12H11ClN8O3 (±0.3 kcal/mol)

{"isomer": "N#Cc1nnn(/C(COCN)=N\\c2ccc([C@@H](Cl)OC=O)nc2)n1", "delta_h_relative_to_the_lowest_isomer_listed_kcal_per_mol": 2.3}
{"isomer": "N#Cc1nnn(/C(COCN)=N/c2ccc([C@@H](Cl)OC=O)nc2)n1", "delta_h_relative_to_the_lowest_isomer_listed_kcal_per_mol": 0.0}